# Isomers (calculated, isolated molecules, 298.15 K, ±1 kJ/mol)

## C6H12O2S

| isomer | ΔH relative to the lowest isomer listed (kJ/mol) |
| --- | --- |
| C[S@@](=O)[C@@H]1CC[C@@H](O)C1 | 13.1 |
| C[S@@](=O)[C@H]1CC[C@H](O)C1 | 11.1 |
| C[S@@](=O)[C@H]1CC[C@@H](O)C1 | 0.8 |
| C[S@@](=O)[C@@H]1CC[C@H](O)C1 | 0.0 |

## C8H7F2N3O4S

| isomer | ΔH relative to the lowest isomer listed (kJ/mol) |
| --- | --- |
| N#C[C@@H]1[C@H](F)c2conc2[C@@H](F)[C@@]1(O)S(N)(=O)=O | 3.4 |
| N#C[C@@H]1[C@H](F)c2conc2[C@@H](F)[C@]1(O)S(N)(=O)=O | 2.8 |
| N#C[C@@H]1[C@@H](F)c2conc2[C@H](F)[C@@]1(O)S(N)(=O)=O | 2.7 |
| N#C[C@@H]1[C@@H](F)c2conc2[C@@H](F)[C@@]1(O)S(N)(=O)=O | 0.0 |